Calculated bond dissociation enthalpies of CCc1cncc(C(=O)OC)c1 (isolated molecules, 298.15 K, machine-learned potential, ±2 kJ/mol)

bond	radicals formed	bond dissociation enthalpy (kJ/mol)
C-C	methyl radical ([CH3]) + [CH2]c1cncc(C(=O)OC)c1	328
C-C	ethyl radical ([CH2]C) + COC(=O)c1c[c]cnc1	433
C-C	CCc1c[c]cnc1 + CO[C]=O	450
C-O	CCc1cncc([C]=O)c1 + methoxy radical (C[O])	422
C-O	CCc1cncc(C([O])=O)c1 + methyl radical ([CH3])	370
C-H	[CH2]Cc1cncc(C(=O)OC)c1 + hydrogen atom ([H])	426
C-H	C[CH]c1cncc(C(=O)OC)c1 + hydrogen atom ([H])	367
C-H	CCc1[c]ncc(C(=O)OC)c1 + hydrogen atom ([H])	448
C-H	CCc1cn[c]c(C(=O)OC)c1 + hydrogen atom ([H])	453
C-H	[CH2]OC(=O)c1cncc(CC)c1 + hydrogen atom ([H])	416
C-H	CCc1[c]c(C(=O)OC)cnc1 + hydrogen atom ([H])	474